**Computed conformers (isolated molecules, atoms numbered as in the SMILES, hydrogens last, ±0.4 kJ/mol)**

C=C(C)[C@@H](CC=O)C[N+](=O)[O-]:

| conformer | shape | energy above the lowest (kJ/mol) |
| --- | --- | --- |
| 1 | C1-C2-C4-C5 -12°; C2-C4-C5-C6 -168°; C4-C5-C6-O7 4°; C2-C4-C8-N9 -58°; C4-C8-N9-O10 101° | 0.00 |
| 2 | C1-C2-C4-C5 121°; C2-C4-C5-C6 -166°; C4-C5-C6-O7 -2°; C2-C4-C8-N9 54°; C4-C8-N9-O10 -112° | 2.93 |
| 3 | C1-C2-C4-C5 -51°; C2-C4-C5-C6 -65°; C4-C5-C6-O7 -5°; C2-C4-C8-N9 174°; C4-C8-N9-O10 -70° | 3.59 |
| 4 | C1-C2-C4-C5 125°; C2-C4-C5-C6 -55°; C4-C5-C6-O7 127°; C2-C4-C8-N9 57°; C4-C8-N9-O10 66° | 5.35 |
| 5 | C1-C2-C4-C5 -36°; C2-C4-C5-C6 -69°; C4-C5-C6-O7 -8°; C2-C4-C8-N9 -59°; C4-C8-N9-O10 -68° | 6.43 |

Fc1ccc(-c2cc(S)no2)cc1:

| conformer | shape | energy above the lowest (kJ/mol) |
| --- | --- | --- |
| 1 | C4-C5-C6-C7 -180°; C7-C8-S9-H17 -180° | 0.00 |
| 2 | C4-C5-C6-C7 0°; C7-C8-S9-H17 2° | 5.35 |

C=C[C@@H]1C[C@@H](N)[C@@]2(C)OCC[C@@H]12:

| conformer | shape | energy above the lowest (kJ/mol) |
| --- | --- | --- |
| 1 | C1-C2-C3-C4 -124°; C4-C5-N6-H20 -171° | 0.00 |
| 2 | C1-C2-C3-C4 116°; C4-C5-N6-H20 75° | 0.01 |
| 3 | C1-C2-C3-C4 -7°; C4-C5-N6-H20 76° | 0.34 |
| 4 | C1-C2-C3-C4 -123°; C4-C5-N6-H20 -58° | 1.06 |
| 5 | C1-C2-C3-C4 115°; C4-C5-N6-H20 -57° | 2.13 |

C=C[C@@H]1C[C@@H](N)[C@@]2(C)OCC[C@H]12:

| conformer | shape | energy above the lowest (kJ/mol) |
| --- | --- | --- |
| 1 | C1-C2-C3-C4 -121°; C4-C5-N6-H20 166° | 0.00 |
| 2 | C1-C2-C3-C4 -122°; C4-C5-N6-H20 48° | 3.82 |
| 3 | C1-C2-C3-C4 -17°; C4-C5-N6-H20 48° | 6.23 |